## Conformers (computed, isolated molecules, atoms numbered as in the SMILES, hydrogens last, ±0.1 kcal/mol)

### CC[C@@H](F)CC(=O)O

conformer,shape,energy above the lowest (kcal/mol)
1,C1-C2-C3-F4 63°; C2-C3-C5-C6 74°; C3-C5-C6-O7 8°; C5-C6-O8-H17 -178°,0.00
2,C1-C2-C3-F4 59°; C2-C3-C5-C6 172°; C3-C5-C6-O7 -32°; C5-C6-O8-H17 178°,0.34
3,C1-C2-C3-F4 -64°; C2-C3-C5-C6 68°; C3-C5-C6-O7 11°; C5-C6-O8-H17 -178°,0.67
4,C1-C2-C3-F4 172°; C2-C3-C5-C6 173°; C3-C5-C6-O7 -34°; C5-C6-O8-H17 178°,0.80
5,C1-C2-C3-F4 62°; C2-C3-C5-C6 64°; C3-C5-C6-O7 -124°; C5-C6-O8-H17 180°,0.84

### Cc1ccnnc1NC(=O)[C@@]1(C)OCC[C@@H](C(C)(C)CB(O)O)S1

conformer,shape,energy above the lowest (kcal/mol)
1,N6-C7-N8-C9 128°; C7-N8-C9-O10 11°; N8-C9-C11-C12 -123°; C15-C16-C17-C18 49°; C16-C17-C20-B21 45°; C9 on C11 equatorial; C12 on C11 axial; C17 on C16 equatorial,0.00
2,N6-C7-N8-C9 128°; C7-N8-C9-O10 10°; N8-C9-C11-C12 -124°; C15-C16-C17-C18 58°; C16-C17-C20-B21 173°; C9 on C11 equatorial; C12 on C11 axial; C17 on C16 equatorial,2.05
3,N6-C7-N8-C9 -129°; C7-N8-C9-O10 -7°; N8-C9-C11-C12 -139°; C15-C16-C17-C18 -177°; C16-C17-C20-B21 -164°; C9 on C11 equatorial; C12 on C11 axial; C17 on C16 equatorial,4.01
4,N6-C7-N8-C9 -126°; C7-N8-C9-O10 -11°; N8-C9-C11-C12 -108°; C15-C16-C17-C18 -176°; C16-C17-C20-B21 -64°,5.87
5,N6-C7-N8-C9 128°; C7-N8-C9-O10 8°; N8-C9-C11-C12 64°; C15-C16-C17-C18 73°; C16-C17-C20-B21 -60°,7.80

### Cc1ccnnc1NC(=O)[C@@]1(C)OCC[C@H](C(C)(C)CB(O)O)S1

conformer,shape,energy above the lowest (kcal/mol)
1,N6-C7-N8-C9 -128°; C7-N8-C9-O10 -7°; N8-C9-C11-C12 -148°; C15-C16-C17-C18 172°; C16-C17-C20-B21 -170°,0.00
2,N6-C7-N8-C9 -122°; C7-N8-C9-O10 -13°; N8-C9-C11-C12 85°; C15-C16-C17-C18 -178°; C16-C17-C20-B21 -170°; C9 on C11 axial; C12 on C11 equatorial; C17 on C16 equatorial,0.81
3,N6-C7-N8-C9 -129°; C7-N8-C9-O10 -6°; N8-C9-C11-C12 -149°; C15-C16-C17-C18 170°; C16-C17-C20-B21 175°,2.64
4,N6-C7-N8-C9 -123°; C7-N8-C9-O10 -10°; N8-C9-C11-C12 91°; C15-C16-C17-C18 168°; C16-C17-C20-B21 167°,3.93
5,N6-C7-N8-C9 129°; C7-N8-C9-O10 3°; N8-C9-C11-C12 52°; C15-C16-C17-C18 53°; C16-C17-C20-B21 -168°,10.83

### CP(C)[C@@H]1C[C@@H](OC(F)(F)F)[C@H](NO)C[C@@H]1C=O

conformer,shape,energy above the lowest (kcal/mol)
1,C1-P2-C4-C5 -150°; C5-C6-O7-C8 -102°; C6-O7-C8-F9 -65°; C6-C12-N13-O14 167°; C12-N13-O14-H31 128°; P2 on C4 axial; O7 on C6 equatorial; N13 on C12 equatorial; C17 on C16 equatorial,0.00
2,C1-P2-C4-C5 -148°; C5-C6-O7-C8 -111°; C6-O7-C8-F9 178°; C6-C12-N13-O14 -71°; C12-N13-O14-H31 121°; P2 on C4 axial; O7 on C6 equatorial; N13 on C12 equatorial; C17 on C16 equatorial,0.53
3,C1-P2-C4-C5 168°; C5-C6-O7-C8 -74°; C6-O7-C8-F9 -46°; C6-C12-N13-O14 67°; C12-N13-O14-H31 -131°; P2 on C4 equatorial; O7 on C6 axial; N13 on C12 axial; C17 on C16 axial,1.30
4,C1-P2-C4-C5 23°; C5-C6-O7-C8 -102°; C6-O7-C8-F9 174°; C6-C12-N13-O14 167°; C12-N13-O14-H31 128°; P2 on C4 axial; O7 on C6 equatorial; N13 on C12 equatorial; C17 on C16 equatorial,1.68
5,C1-P2-C4-C5 -151°; C5-C6-O7-C8 -108°; C6-O7-C8-F9 178°; C6-C12-N13-O14 179°; C12-N13-O14-H31 -125°; P2 on C4 axial; O7 on C6 equatorial; N13 on C12 equatorial; C17 on C16 equatorial,1.86

### O=C(O)c1ccnc(-c2ccccc2)c1

conformer,shape,energy above the lowest (kcal/mol)
1,O1-C2-O3-H16 0°; O1-C2-C4-C5 179°; N7-C8-C9-C10 157°,0.00
2,O1-C2-O3-H16 0°; O1-C2-C4-C5 0°; N7-C8-C9-C10 -153°,0.07
3,O1-C2-O3-H16 174°; O1-C2-C4-C5 158°; N7-C8-C9-C10 -23°,6.03
4,O1-C2-O3-H16 -173°; O1-C2-C4-C5 22°; N7-C8-C9-C10 -152°,6.10

### CC(C)OC(=O)[C@@H]1CNCN(C(C)C)C1

conformer,shape,energy above the lowest (kcal/mol)
1,C1-C2-O4-C5 -156°; C2-O4-C5-O6 0°; O4-C5-C7-C8 -65°; C10-N11-C12-C13 -54°; C5 on C7 equatorial; C12 on N11 equatorial,0.00
2,C1-C2-O4-C5 80°; C2-O4-C5-O6 0°; O4-C5-C7-C8 178°; C10-N11-C12-C13 162°; C5 on C7 equatorial; C12 on N11 equatorial,0.08
3,C1-C2-O4-C5 81°; C2-O4-C5-O6 1°; O4-C5-C7-C8 94°; C10-N11-C12-C13 60°; C5 on C7 equatorial; C12 on N11 equatorial,1.21
4,C1-C2-O4-C5 158°; C2-O4-C5-O6 -1°; O4-C5-C7-C8 8°; C10-N11-C12-C13 67°; C5 on C7 equatorial; C12 on N11 equatorial,1.32
5,C1-C2-O4-C5 81°; C2-O4-C5-O6 2°; O4-C5-C7-C8 -169°; C10-N11-C12-C13 -62°; C5 on C7 equatorial; C12 on N11 axial,1.62